Electron affinities of radicals, computed (isolated molecules, 298.15 K, ±0.03 eV)

radical	anion	electron affinity (eV)
O=C[CH]OC(=O)c1cccc(C=O)c1	O=C[CH-]OC(=O)c1cccc(C=O)c1	2.334